# Electron affinities of radicals (calculated, gas phase, 298.15 K, ±0.8 kcal/mol)

radical: anion, electron affinity (kcal/mol)
C=C(C([NH])=O)C1CCC1: C=C(C([NH-])=O)C1CCC1, 67.6
C=C(C)c1cc(COc2ccc3c(c2)[N]C=C3)c(C(C)=O)cc1Cl: C=C(C)c1cc(COc2ccc3cc[n-]c3c2)c(C(C)=O)cc1Cl, 59.8
[CH2]C(=O)c1cc(Cl)c(C(=C)C)cc1COc1ccc2cc[nH]c2c1: C=C(C)c1cc(COc2ccc3cc[nH]c3c2)c(C([CH2-])=O)cc1Cl, 58.3